**Isomers, computed (isolated molecules, 298.15 K)**

**C5H7F3O3 (±0.9 kJ/mol)**

| isomer | relative enthalpy (kJ/mol) |
| --- | --- |
| O[C@H](C[C@H]1CO1)OC(F)(F)F | 1.9 |
| O[C@H](C[C@@H]1CO1)OC(F)(F)F | 0.0 |

**C6H11NO2 (±0.8 kJ/mol)**

| isomer | relative enthalpy (kJ/mol) |
| --- | --- |
| O/N=C\[C@H]1CCCOC1 | 1.5 |
| O/N=C/[C@H]1CCCOC1 | 0.0 |

**C10H21NSSi (±1 kJ/mol)**

| isomer | relative enthalpy (kJ/mol) |
| --- | --- |
| C[Si](C)(C)[C@H]1CCS[C@@H]2NCC[C@H]21 | 20.2 |
| C[Si](C)(C)[C@H]1CCS[C@@H]2NCC[C@@H]21 | 7.7 |
| C[Si](C)(C)[C@H]1CCS[C@H]2NCC[C@H]12 | 7.5 |
| C[Si](C)(C)[C@H]1CCS[C@H]2NCC[C@@H]12 | 0.0 |

**C8H16N2O2S (±1 kJ/mol)**

| isomer | relative enthalpy (kJ/mol) |
| --- | --- |
| O[C@H]([C@@H]1CNCO1)N1CCCSC1 | 12.2 |
| O[C@H]([C@H]1CNCO1)N1CCCSC1 | 0.0 |

**C6H10O3S2 (±0.9 kJ/mol)**

| isomer | relative enthalpy (kJ/mol) |
| --- | --- |
| CS[C@H](C=O)/C=C\S(C)(=O)=O | 1.6 |
| CS[C@H](C=O)/C=C/S(C)(=O)=O | 0.0 |

**C9H12 (±1.7 kJ/mol)**

| isomer | relative enthalpy (kJ/mol) |
| --- | --- |
| C#C[C@H](C=C)CCC=C | 68.4 |
| C#C[C@H]1CC[C@H](C=C)C1 | 1.9 |
| C#C[C@H]1CCC[C@@H]1C=C | 0.0 |

**C11H14NO2P (±1 kJ/mol)**

| isomer | relative enthalpy (kJ/mol) |
| --- | --- |
| CP(C)CC(=O)O/N=C\c1ccccc1 | 11.8 |
| CP(C)CC(=O)O/N=C/c1ccccc1 | 0.0 |

**C13H19N2O4PS (±1.3 kJ/mol)**

| isomer | relative enthalpy (kJ/mol) |
| --- | --- |
| CCO[C@H](C(C)=O)[P@](C)[C@@H]1C[C@@H](C(=O)O)c2[nH]cnc2S1 | 3.4 |
| CCO[C@H](C(C)=O)[P@](C)[C@H]1C[C@H](C(=O)O)c2[nH]cnc2S1 | 1.2 |
| CCO[C@H](C(C)=O)[P@](C)[C@H]1C[C@@H](C(=O)O)c2[nH]cnc2S1 | 0.8 |
| CCO[C@H](C(C)=O)[P@@](C)[C@H]1C[C@@H](C(=O)O)c2[nH]cnc2S1 | 0.0 |